Calculated forces (nN, ±0.014) and positions (pm), a distorted molecule. Atoms in the order of the SMILES, hydrogens last

O=C(CC(=O)[N+](=O)[O-])[C@@H]1CO1:

Energy above the relaxed shape: 203 zJ

| atom | Fx (nN) | Fy (nN) | Fz (nN) | x (pm) | y (pm) | z (pm) |
| --- | --- | --- | --- | --- | --- | --- |
| O1 | 0.288 | -0.831 | -0.505 | -17.0 | 127.1 | -150.3 |
| C2 | -0.692 | 3.082 | 4.087 | 33.6 | 38.2 | -85.9 |
| C3 | 0.148 | 1.077 | 0.551 | 77.7 | 60.2 | 57.8 |
| C4 | 0.184 | -0.023 | 0.142 | -4.3 | 168.8 | 119.7 |
| O5 | -0.051 | 0.068 | -0.027 | 28.4 | 273.1 | 163.7 |
| N6 | -0.037 | 0.057 | 0.004 | -156.0 | 131.8 | 126.6 |
| O7 | 0.011 | 0.011 | -0.019 | -184.1 | 16.0 | 97.6 |
| O8 | 0.037 | -0.088 | -0.022 | -232.2 | 218.8 | 161.4 |
| C9 | 1.588 | 2.020 | -16.733 | 55.4 | -96.3 | -123.2 |
| C10 | -2.883 | -4.088 | 3.312 | 3.9 | -214.7 | -76.5 |
| O11 | 2.343 | -1.436 | 3.603 | 142.7 | -183.5 | -70.4 |
| H12 | 0.031 | 0.028 | 0.104 | 181.6 | 92.9 | 57.7 |
| H13 | -0.036 | -0.002 | -0.042 | 70.7 | -31.5 | 115.9 |
| H14 | -0.985 | 0.514 | 5.434 | 69.7 | -97.8 | -252.3 |
| H15 | 0.215 | -0.937 | 0.500 | -51.2 | -201.7 | 15.9 |
| H16 | -0.161 | 0.549 | -0.389 | -21.3 | -301.1 | -136.5 |